Tautomeric equilibria, calculated (gas phase, 298.15 K, ±0.4 kcal/mol)

tautomer A: tautomer B; ΔH (A to B) (kcal/mol); ΔG (A to B) (kcal/mol); B at equilibrium (%)
CC(=O)OCC(O)=CS: CC(=O)OCC(=O)CS; -6.4; -6.5; >99
C=C(O)OCC(O)C=S: CC(=O)OCC(=O)CS; -37.6; -38.5; >99
C=C(O)OCC(O)=CS: CC(=O)OCC(=O)CS; -31.9; -32.6; >99
C=C(O)OCC(=O)CS: CC(=O)OCC(=O)CS; -25.6; -26.4; >99
C=C(O)COCF: CC(=O)COCF; -11.3; -11.7; >99
CC(O)=COCF: CC(=O)COCF; -7.4; -7.6; >99
OC=CNC=C(O)O: O=CCNCC(=O)O; -28.0; -27.5; >99
O=C(O)CNC=CO: O=CCNCC(=O)O; -4.3; -4.6; >99
O=CCNC=C(O)O: O=CCNCC(=O)O; -20.8; -20.4; >99
CNCc1ncn[nH]1: CNCc1nc[nH]n1; 1.7; 1.5; 8
CNCc1nnc[nH]1: CNCc1nc[nH]n1; -3.9; -4.0; >99